Computed effects of one substituent (isolated molecules, 298.15 K, ±0.6 kcal/mol)

Bond dissociation enthalpy

substituent,molecule,product,bond dissociation enthalpy (kcal/mol)
trimethylsilyl,C[Si](C)(C)C(=O)CCC(=O)[Si](C)(C)C,C[Si](C)(C)[C]=O + [CH2]CC(=O)[Si](C)(C)C,77.0
dihydroxyboryl,C[Si](C)(C)C(=O)CCC(=O)B(O)O,[CH2]CC(=O)[Si](C)(C)C + O=[C]B(O)O,80.5
H,C[Si](C)(C)C(=O)CCC=O,[CH2]CC(=O)[Si](C)(C)C + [CH]=O,85.2
allyl,C=CCC(=O)CCC(=O)[Si](C)(C)C,C=CC[C]=O + [CH2]CC(=O)[Si](C)(C)C,85.8
cyclobutyl,C[Si](C)(C)C(=O)CCC(=O)C1CCC1,[CH2]CC(=O)[Si](C)(C)C + O=[C]C1CCC1,86.3
methoxy,COC(=O)CCC(=O)[Si](C)(C)C,CO[C]=O + [CH2]CC(=O)[Si](C)(C)C,95.3
trifluoromethoxy,C[Si](C)(C)C(=O)CCC(=O)OC(F)(F)F,[CH2]CC(=O)[Si](C)(C)C + O=[C]OC(F)(F)F,95.8

Deprotonation enthalpy

substituent,molecule,product,deprotonation enthalpy (kcal/mol)
nitro,C#CCOC[N+](=O)[O-],C#CCO[CH-][N+](=O)[O-],353.7
formyl,C#CCOCC=O,C#CCO[CH-]C=O,357.5
acetyl,C#CCOCC(C)=O,C#CCO[CH-]C(C)=O,361.4
carboxy,C#CCOCC(=O)O,C#CCO[CH-]C(=O)O,364.8
methylsulfonyl,C#CCOCS(C)(=O)=O,C#CCO[CH-]S(C)(=O)=O,364.8
methoxycarbonyl,C#CCOCC(=O)OC,C#CCO[CH-]C(=O)OC,366.7
cyano,C#CCOCC#N,C#CCO[CH-]C#N,370.4
carbamoyl,C#CCOCC(N)=O,C#CCO[CH-]C(N)=O,372.7

Hydrogenation of the C=O bond with [H][H]

substituent,molecule,product,reaction enthalpy (kcal/mol)
bromo,CC(=O)NCC(=O)CBr,CC(=O)NCC(O)CBr,-20.9
cyano,CC(=O)NCC(=O)CC#N,CC(=O)NCC(O)CC#N,-20.9
trifluoromethyl,CC(=O)NCC(=O)CC(F)(F)F,CC(=O)NCC(O)CC(F)(F)F,-20.3
methoxycarbonyl,COC(=O)CC(=O)CNC(C)=O,COC(=O)CC(O)CNC(C)=O,-19.4
methoxy,COCC(=O)CNC(C)=O,COCC(O)CNC(C)=O,-18.1
dimethylamino,CC(=O)NCC(=O)CN(C)C,CC(=O)NCC(O)CN(C)C,-17.9
phenyl,CC(=O)NCC(=O)Cc1ccccc1,CC(=O)NCC(O)Cc1ccccc1,-17.2
hydroxymethyl,CC(=O)NCC(=O)CCO,CC(=O)NCC(O)CCO,-15.7